# Computed reaction enthalpies from bond strengths (gas phase, 298.15 K, bond dissociation enthalpies in kJ/mol, machine-learned potential, ±2 kJ/mol)

O=c1cc(C(F)F)[nH]c(=O)[nH]1 + Cl → O=c1[nH]c(C(F)F)c(Cl)c(=O)[nH]1 + [H][H]; broken C-H in O=c1cc(C(F)F)[nH]c(=O)[nH]1 503, Cl-H in Cl 431; formed C-Cl in O=c1[nH]c(C(F)F)c(Cl)c(=O)[nH]1 411, H-H in [H][H] 435; ΔH 934 - 846 = 88 kJ/mol

O=c1cc(CO)[nH]c(=O)[nH]1 + [H][H] → O=c1cc[nH]c(=O)[nH]1 + CO; broken C-C in O=c1cc(CO)[nH]c(=O)[nH]1 430, H-H in [H][H] 435; formed C-H in O=c1cc[nH]c(=O)[nH]1 475, C-H in CO 402; ΔH 865 - 877 = -12 kJ/mol